# Computed electron affinities of radicals (gas phase, 298.15 K, from a machine-learned potential, ±0.4 kcal/mol)

| radical | anion | electron affinity (kcal/mol) |
| --- | --- | --- |
| [O]C=CS | [O-]C=CS | 41.9 |
| OC=C[S] | OC=C[S-] | 47.7 |
| [CH2]C(=O)C1CCCC(c2ccccc2)O1 | [CH2-]C(=O)C1CCCC(c2ccccc2)O1 | 46.4 |